Conformers, calculated (gas phase, atoms numbered as in the SMILES, hydrogens last, machine-learned potential, ±0.4 kJ/mol):

O=C(Cc1onnc1F)OCO

| conformer | shape | ΔE (kJ/mol) |
| --- | --- | --- |
| 1 | O1-C2-C3-C4 -11°; C2-C3-C4-O5 -76°; O1-C2-O10-C11 0°; C2-O10-C11-O12 -67°; O10-C11-O12-H17 76°; hydrogen bond O12-H···O1 2.25 Å | 0.0 |
| 2 | O1-C2-C3-C4 -149°; C2-C3-C4-O5 67°; O1-C2-O10-C11 1°; C2-O10-C11-O12 -68°; O10-C11-O12-H17 76°; hydrogen bond O12-H···O1 2.25 Å | 1.1 |
| 3 | O1-C2-C3-C4 151°; C2-C3-C4-O5 -74°; O1-C2-O10-C11 1°; C2-O10-C11-O12 -68°; O10-C11-O12-H17 75°; hydrogen bond O12-H···O1 2.25 Å | 2.5 |

O=C(Cl)[C@H](N/C=N/[C@H]1CCCCNC1)c1ncsn1

| conformer | shape | ΔE (kJ/mol) |
| --- | --- | --- |
| 1 | O1-C2-C4-N5 -142°; C2-C4-N5-C6 51°; C4-N5-C6-N7 8°; C6-N7-C8-C9 113°; C2-C4-C15-N16 -67° | 0.0 |
| 2 | O1-C2-C4-N5 -144°; C2-C4-N5-C6 53°; C4-N5-C6-N7 10°; C6-N7-C8-C9 115°; C2-C4-C15-N16 100° | 2.1 |
| 3 | O1-C2-C4-N5 -142°; C2-C4-N5-C6 53°; C4-N5-C6-N7 8°; C6-N7-C8-C9 -108°; C2-C4-C15-N16 -66° | 7.6 |
| 4 | O1-C2-C4-N5 -144°; C2-C4-N5-C6 54°; C4-N5-C6-N7 9°; C6-N7-C8-C9 123°; C2-C4-C15-N16 100° | 9.1 |
| 5 | O1-C2-C4-N5 -125°; C2-C4-N5-C6 170°; C4-N5-C6-N7 -14°; C6-N7-C8-C9 124°; C2-C4-C15-N16 104° | 15.7 |

O=C(Cl)[C@]1(F)OCCC[C@H]1C[C@@H]1C[C@H]2CC[C@@H](C(F)F)[C@@H]12

| conformer | shape | ΔE (kJ/mol) |
| --- | --- | --- |
| 1 | O1-C2-C4-F5 -140°; C9-C10-C11-C12 -74°; C10-C11-C12-C13 -71°; C16-C17-C18-F19 56°; C2 on C4 equatorial; F5 on C4 axial; C11 on C10 equatorial | 0.0 |
| 2 | O1-C2-C4-F5 -14°; C9-C10-C11-C12 65°; C10-C11-C12-C13 -74°; C16-C17-C18-F19 178°; C2 on C4 equatorial; F5 on C4 axial; C11 on C10 equatorial | 0.8 |
| 3 | O1-C2-C4-F5 -142°; C9-C10-C11-C12 -81°; C10-C11-C12-C13 -176°; C16-C17-C18-F19 -57°; C2 on C4 equatorial; F5 on C4 axial; C11 on C10 equatorial | 7.5 |
| 4 | O1-C2-C4-F5 -138°; C9-C10-C11-C12 -77°; C10-C11-C12-C13 -71°; C16-C17-C18-F19 -70°; C2 on C4 equatorial; F5 on C4 axial; C11 on C10 equatorial | 7.6 |
| 5 | O1-C2-C4-F5 -144°; C9-C10-C11-C12 60°; C10-C11-C12-C13 -76°; C16-C17-C18-F19 -62°; C2 on C4 equatorial; F5 on C4 axial; C11 on C10 equatorial | 10.6 |

O=C(Cl)[C@]1(Oc2nc[nH]n2)c2n[nH]nc2[C@H](C(F)F)N[C@H]1F

| conformer | shape | ΔE (kJ/mol) |
| --- | --- | --- |
| 1 | O1-C2-C4-O5 -143°; C2-C4-O5-C6 59°; C4-O5-C6-N7 -3°; C15-C16-C17-F18 -178° | 0.0 |
| 2 | O1-C2-C4-O5 -46°; C2-C4-O5-C6 -59°; C4-O5-C6-N7 -169°; C15-C16-C17-F18 67° | 0.8 |
| 3 | O1-C2-C4-O5 -45°; C2-C4-O5-C6 -59°; C4-O5-C6-N7 15°; C15-C16-C17-F18 -179° | 3.1 |
| 4 | O1-C2-C4-O5 -149°; C2-C4-O5-C6 60°; C4-O5-C6-N7 -7°; C15-C16-C17-F18 -69° | 6.0 |
| 5 | O1-C2-C4-O5 -150°; C2-C4-O5-C6 59°; C4-O5-C6-N7 -5°; C15-C16-C17-F18 62° | 8.6 |